Computed conformers of C#CC(=O)CCOC (isolated molecules, atoms numbered as in the SMILES, hydrogens last, ±0.004 eV)

| conformer | shape | ΔE (eV) |
| --- | --- | --- |
| 1 | C2-C3-C5-C6 180°; C3-C5-C6-O7 180°; C5-C6-O7-C8 180° | 0.000 |
| 2 | C2-C3-C5-C6 -163°; C3-C5-C6-O7 73°; C5-C6-O7-C8 -173° | 0.008 |
| 3 | C2-C3-C5-C6 -48°; C3-C5-C6-O7 -59°; C5-C6-O7-C8 176° | 0.013 |
| 4 | C2-C3-C5-C6 -61°; C3-C5-C6-O7 -50°; C5-C6-O7-C8 -67° | 0.048 |
| 5 | C2-C3-C5-C6 -177°; C3-C5-C6-O7 176°; C5-C6-O7-C8 78° | 0.068 |